A molecule relaxed and distorted: calculated positions (bohr); atoms in the order of the SMILES, hydrogens last

# O=C(O)C(=O)COc1ccccc1

Relaxed:
atom	x (bohr)	y (bohr)	z (bohr)
O1	-3.419	-3.180	6.201
C2	-2.781	-1.023	5.938
O3	-3.770	0.918	7.187
C4	-0.697	-0.235	4.079
O5	-0.145	1.970	3.904
C6	0.534	-2.353	2.621
O7	2.390	-1.492	0.955
C8	1.606	-0.388	-1.254
C9	3.540	0.422	-2.845
C10	2.956	1.537	-5.140
C11	0.446	1.855	-5.871
C12	-1.466	1.044	-4.274
C13	-0.906	-0.080	-1.956
H14	-2.892	2.420	6.602
H15	1.463	-3.587	3.983
H16	-0.926	-3.486	1.699
H17	5.475	0.161	-2.246
H18	4.467	2.161	-6.364
H19	-0.008	2.728	-7.659
H20	-3.421	1.283	-4.810
H21	-2.440	-0.675	-0.751

0.0127 hartree higher:
atom	x (bohr)	y (bohr)	z (bohr)
O1	-3.391	-3.173	6.201
C2	-2.721	-1.017	5.954
O3	-3.678	0.915	7.148
C4	-0.675	-0.240	4.106
O5	-0.189	1.977	3.889
C6	0.538	-2.350	2.556
O7	2.355	-1.506	1.019
C8	1.555	-0.412	-1.271
C9	3.514	0.425	-2.805
C10	2.993	1.558	-5.113
C11	0.409	1.813	-5.823
C12	-1.498	1.025	-4.259
C13	-0.912	-0.054	-1.996
H14	-2.852	2.469	6.601
H15	1.390	-3.546	3.971
H16	-0.872	-3.453	1.737
H17	5.452	0.197	-2.255
H18	4.415	2.173	-6.363
H19	0.025	2.758	-7.668
H20	-3.483	1.243	-4.796
H21	-2.388	-0.679	-0.800